**Computed geometry and vibrations (isolated molecules, Å, at the energy minimum)**

CS(=O)(=O)[C@@H]1C[C@@H]1[SiH3], C4H10O2SSi:

18
CS(=O)(=O)[C@@H]1C[C@@H]1[SiH3]
C -2.310 0.093 -0.350
S -1.159 -0.293 0.930
O -0.613 0.943 1.425
O -1.790 -1.211 1.830
C 0.134 -1.119 0.089
C 1.492 -1.054 0.714
C 1.228 -0.313 -0.576
Si 1.335 1.557 -0.646
H -2.647 -0.831 -0.811
H -3.142 0.596 0.137
H -1.833 0.751 -1.070
H -0.186 -2.048 -0.361
H 2.078 -1.959 0.686
H 1.588 -0.455 1.608
H 1.611 -0.802 -1.464
H 2.375 1.841 -1.659
H 1.758 2.135 0.636
H 0.080 2.170 -1.119

Frequencies (harmonic, cm-1): 85, 122, 164, 203, 229, 252, 260, 312, 350, 427, 522, 526, 583, 680, 690, 723, 786, 857, 910, 936, 951, 960, 971, 982, 986, 1015, 1095, 1106, 1128, 1178, 1205, 1316, 1342, 1353, 1375, 1461, 1464, 1491, 2234, 2255, 2294, 3061, 3146, 3149, 3167, 3175, 3186, 3246
Zero-point energy: 85.6 kcal/mol
Entropy at 298.15 K (vibrations below 60 cm^-1 counted as 60): 395.2 J/(mol K)
Rotational constants (GHz): 2.472, 1.145, 0.988

CS(=O)(=O)[C@@H]1C[C@H]1c1ccc(C#N)cc1, C11H11NO2S:

26
CS(=O)(=O)[C@@H]1C[C@H]1c1ccc(C#N)cc1
C 2.763 1.811 -2.713
S 1.069 1.371 -2.489
O 0.318 2.575 -2.292
O 0.705 0.456 -3.534
C 1.064 0.482 -0.980
C 1.400 -0.984 -0.975
C -0.024 -0.551 -0.832
C -0.748 -0.628 0.467
C -1.647 0.385 0.811
C -2.345 0.333 2.006
C -2.148 -0.743 2.875
C -2.859 -0.798 4.120
N -3.429 -0.841 5.127
C -1.258 -1.762 2.539
C -0.565 -1.700 1.337
H 3.358 0.906 -2.797
H 2.804 2.382 -3.638
H 3.083 2.426 -1.876
H 1.309 1.088 -0.120
H 1.918 -1.347 -0.099
H 1.683 -1.428 -1.917
H -0.632 -0.685 -1.719
H -1.787 1.220 0.137
H -3.037 1.118 2.274
H -1.115 -2.593 3.215
H 0.120 -2.493 1.072

Frequencies (harmonic, cm-1): 23, 39, 55, 75, 124, 150, 181, 203, 225, 249, 316, 326, 393, 408, 415, 450, 494, 519, 525, 551, 564, 652, 678, 713, 747, 784, 810, 856, 860, 916, 924, 964, 972, 979, 988, 996, 1026, 1043, 1088, 1101, 1128, 1141, 1178, 1196, 1208, 1220, 1250, 1293, 1309, 1336, 1353, 1374, 1420, 1437, 1462, 1462, 1489, 1552, 1607, 1661, 2281, 3062, 3147, 3159, 3168, 3176, 3184, 3188, 3190, 3211, 3212, 3245
Zero-point energy: 125.4 kcal/mol
Entropy at 298.15 K (vibrations below 60 cm^-1 counted as 60): 496.6 J/(mol K)
Rotational constants (GHz): 1.754, 0.222, 0.209

CS(=O)(=O)[C@@H]1C[C@@H]1c1ccccc1, C10H12O2S:

25
CS(=O)(=O)[C@@H]1C[C@@H]1c1ccccc1
C 1.241 0.996 1.869
S 1.586 -0.721 1.657
O 2.185 -1.203 2.867
O 2.269 -0.881 0.405
C 0.002 -1.475 1.541
C -0.206 -2.482 0.444
C -0.974 -1.202 0.402
C -0.791 -0.133 -0.619
C -1.601 1.002 -0.526
C -1.482 2.042 -1.439
C -0.547 1.960 -2.466
C 0.257 0.831 -2.571
C 0.136 -0.211 -1.657
H 0.748 1.375 0.977
H 0.621 1.122 2.753
H 2.206 1.477 2.013
H -0.409 -1.670 2.521
H 0.621 -2.590 -0.242
H -0.728 -3.391 0.698
H -1.998 -1.275 0.748
H -2.331 1.068 0.271
H -2.118 2.912 -1.351
H -0.449 2.765 -3.179
H 0.984 0.756 -3.367
H 0.778 -1.073 -1.747

Frequencies (harmonic, cm-1): 38, 57, 86, 157, 182, 213, 232, 265, 314, 350, 406, 412, 416, 500, 517, 532, 599, 627, 683, 709, 740, 777, 798, 850, 856, 915, 936, 950, 972, 982, 987, 1006, 1019, 1043, 1052, 1084, 1105, 1116, 1136, 1173, 1175, 1189, 1206, 1250, 1327, 1337, 1354, 1361, 1376, 1417, 1460, 1463, 1481, 1499, 1540, 1631, 1655, 3057, 3154, 3158, 3165, 3168, 3171, 3186, 3192, 3196, 3207, 3221, 3253
Zero-point energy: 126.7 kcal/mol
Entropy at 298.15 K (vibrations below 60 cm^-1 counted as 60): 449.3 J/(mol K)
Rotational constants (GHz): 1.405, 0.498, 0.471

CS(=O)(=O)[C@@H]1C[C@H]1c1ccccc1, C10H12O2S:

25
CS(=O)(=O)[C@@H]1C[C@H]1c1ccccc1
C 0.068 4.017 -0.375
S 0.951 2.534 -0.745
O 0.929 2.350 -2.167
O 2.203 2.581 -0.044
C -0.023 1.276 -0.018
C 0.116 0.990 1.453
C 0.717 0.051 0.456
C 0.118 -1.286 0.182
C -0.003 -1.735 -1.134
C -0.532 -2.991 -1.402
C -0.947 -3.811 -0.358
C -0.831 -3.370 0.955
C -0.299 -2.112 1.223
H 0.647 4.827 -0.814
H 0.005 4.135 0.702
H -0.917 3.968 -0.830
H -0.979 1.135 -0.503
H -0.786 0.686 1.964
H 0.797 1.615 2.012
H 1.794 0.121 0.362
H 0.316 -1.091 -1.943
H -0.624 -3.328 -2.425
H -1.361 -4.788 -0.567
H -1.152 -4.003 1.770
H -0.204 -1.771 2.245

Frequencies (harmonic, cm-1): 25, 50, 67, 108, 165, 200, 219, 247, 317, 326, 411, 412, 435, 474, 521, 525, 584, 626, 710, 717, 748, 779, 792, 864, 916, 923, 937, 962, 971, 987, 993, 1009, 1018, 1026, 1052, 1083, 1099, 1103, 1144, 1173, 1176, 1197, 1208, 1250, 1291, 1318, 1352, 1354, 1371, 1420, 1462, 1463, 1480, 1489, 1538, 1629, 1655, 3062, 3145, 3159, 3168, 3174, 3175, 3177, 3188, 3189, 3197, 3209, 3243
Zero-point energy: 126.5 kcal/mol
Entropy at 298.15 K (vibrations below 60 cm^-1 counted as 60): 458.2 J/(mol K)
Rotational constants (GHz): 1.925, 0.359, 0.328

CS(=O)(=O)[C@@H]1C[C@H]1c1ccncc1, C9H11NO2S:

24
CS(=O)(=O)[C@@H]1C[C@H]1c1ccncc1
C -2.994 1.101 2.143
S -2.458 0.767 0.495
O -2.501 1.998 -0.241
O -3.170 -0.382 0.020
C -0.776 0.321 0.687
C 0.265 1.400 0.821
C 0.135 0.651 -0.467
C 1.135 -0.369 -0.884
C 0.723 -1.554 -1.491
C 1.682 -2.479 -1.879
N 2.997 -2.306 -1.707
C 3.381 -1.167 -1.129
C 2.499 -0.178 -0.705
H -2.898 0.197 2.738
H -4.039 1.393 2.066
H -2.400 1.913 2.552
H -0.634 -0.623 1.193
H -0.084 2.422 0.830
H 1.101 1.172 1.466
H -0.343 1.200 -1.269
H -0.328 -1.755 -1.647
H 1.384 -3.408 -2.348
H 4.447 -1.037 -0.998
H 2.876 0.725 -0.245

Frequencies (harmonic, cm-1): 19, 48, 67, 107, 166, 199, 218, 246, 316, 326, 384, 411, 433, 482, 521, 532, 587, 676, 715, 751, 771, 787, 839, 891, 919, 927, 964, 971, 983, 988, 1007, 1008, 1030, 1085, 1091, 1102, 1106, 1141, 1178, 1209, 1239, 1246, 1264, 1293, 1353, 1356, 1374, 1422, 1442, 1462, 1463, 1489, 1536, 1604, 1650, 3062, 3146, 3162, 3168, 3172, 3176, 3176, 3188, 3192, 3196, 3244
Zero-point energy: 119.0 kcal/mol
Entropy at 298.15 K (vibrations below 60 cm^-1 counted as 60): 457.1 J/(mol K)
Rotational constants (GHz): 1.952, 0.356, 0.327

C[S@@](=O)[C@@H]1C[C@H]1C(N)=O, C5H9NO2S:

18
C[S@@](=O)[C@@H]1C[C@H]1C(N)=O
C -0.938 -2.681 -1.068
S -1.379 -1.448 0.160
O -0.797 -1.906 1.447
C -0.284 -0.176 -0.455
C 1.161 -0.251 -0.110
C 0.275 0.753 0.585
C 0.410 2.180 0.175
N 0.240 3.083 1.172
O 0.647 2.504 -0.975
H -1.206 -2.312 -2.057
H -1.501 -3.581 -0.836
H 0.131 -2.868 -0.995
H -0.576 0.269 -1.397
H 1.478 -1.085 0.500
H 1.854 0.138 -0.839
H 0.025 0.526 1.613
H 0.358 4.056 0.958
H 0.102 2.799 2.121

Frequencies (harmonic, cm-1): 50, 64, 123, 155, 168, 212, 226, 258, 321, 364, 448, 497, 571, 610, 662, 700, 768, 811, 906, 935, 949, 963, 986, 1022, 1081, 1090, 1108, 1113, 1142, 1224, 1250, 1324, 1332, 1443, 1453, 1470, 1484, 1630, 1759, 3044, 3147, 3150, 3160, 3178, 3182, 3252, 3612, 3754
Zero-point energy: 88.9 kcal/mol
Entropy at 298.15 K (vibrations below 60 cm^-1 counted as 60): 418.8 J/(mol K)
Rotational constants (GHz): 3.258, 0.755, 0.692